Bonds broken and formed (calculated, isolated molecules, 298.15 K, bond dissociation enthalpies in kcal/mol, ±0.5 kcal/mol)

N#CCC(O)C[N+](=O)[O-] + chlorine, ClCl → O=[N+]([O-])CCl + N#CCC(O)Cl
Broken: C-C in N#CCC(O)C[N+](=O)[O-] 88.2, Cl-Cl in chlorine, ClCl 57.8
Formed: C-Cl in O=[N+]([O-])CCl 77.2, C-Cl in N#CCC(O)Cl 82.5
ΔH = 146.0 - 159.7 = -13.7 kcal/mol